# Computed geometry (isolated molecules, Å, at the energy minimum)

## CC(=O)O[C@H](C=O)/C=C\CC#N, C8H9NO3

Rotational constants (GHz): 1.188, 0.814, 0.592

21
CC(=O)O[C@H](C=O)/C=C\CC#N C8H9NO3
H -0.31 -2.47 1.66
C -1.64 -1.49 0.39
H -1.09 -0.25 -1.30
H 1.62 -1.15 1.22
N -2.90 1.73 0.32
C -1.97 -0.49 -0.70
H 0.68 2.75 -0.83
O 2.74 0.78 0.29
C 1.20 2.64 0.12
C 1.62 1.21 0.27
C -2.49 0.75 -0.13
H 0.51 2.91 0.91
O 1.18 -0.91 -1.89
H -2.72 -0.91 -1.36
H 1.75 -2.52 -0.82
O 0.53 0.41 0.41
C 1.31 -1.51 -0.85
C -0.42 -1.72 0.89
H 2.08 3.27 0.13
H -2.47 -2.05 0.79
C 0.83 -0.98 0.49

## CC(=O)O[C@H](C=O)/C=C/CC(=O)O, C8H10O5

Rotational constants (GHz): 2.033, 0.280, 0.267

23
CC(=O)O[C@H](C=O)/C=C/CC(=O)O C8H10O5
O -0.33 0.38 -5.08
H -0.71 1.81 -2.94
C 0.03 0.10 3.16
O 0.45 0.40 1.90
O -1.43 -1.05 -3.75
H -0.69 -0.23 -5.74
C 0.77 0.92 4.17
C -0.09 -0.44 0.89
H 0.82 0.96 -2.88
H -1.65 0.03 -1.26
H 0.28 0.83 5.13
C 0.51 -1.84 0.99
O -0.81 -0.72 3.39
H -1.17 -0.53 1.00
O 1.43 -2.13 1.71
C -0.75 -0.07 -3.88
H 0.04 -2.58 0.32
C -0.61 0.29 -1.42
H 1.31 0.39 -0.58
C -0.26 0.83 -2.77
H 1.79 0.56 4.23
H 0.80 1.97 3.86
C 0.27 0.14 -0.44

## CC(=O)O[C@H](C=O)/C=C\CC(=O)O, C8H10O5

Rotational constants (GHz): 1.469, 0.402, 0.391

23
CC(=O)O[C@H](C=O)/C=C\CC(=O)O C8H10O5
H -2.37 0.14 -3.48
H 3.56 0.12 0.23
C -2.03 -0.65 -1.53
O -2.63 0.54 1.13
H -3.68 0.38 -2.35
C -2.93 -0.33 -2.68
H 3.29 -1.70 3.04
C 2.50 -0.01 0.45
C 1.75 1.28 0.29
C 2.37 -0.61 1.83
O 3.47 -1.31 2.17
H -3.41 -1.24 -3.03
H -0.95 0.12 2.18
O -1.95 -1.71 -0.97
H 2.12 -0.77 -0.24
O 1.40 -0.53 2.54
H 0.01 2.39 -0.04
C 0.44 1.40 0.07
C -0.53 0.27 0.00
C -1.46 0.31 1.22
H -0.03 -0.70 0.01
O -1.29 0.42 -1.19
H 2.34 2.19 0.36

## CC(=O)O[C@H](C=O)/C=C/O, C6H8O4

Rotational constants (GHz): 2.328, 0.715, 0.620

18
CC(=O)O[C@H](C=O)/C=C/O C6H8O4
H 1.62 3.32 -1.76
H 1.24 1.84 0.04
H 0.12 -0.74 -1.24
C 0.44 -0.18 -0.37
O 1.68 -1.17 1.45
H 0.54 0.96 -2.83
O -1.01 -2.25 0.27
C -2.28 -1.03 1.92
O -0.64 -0.05 0.56
H 2.40 -1.20 -0.43
H -2.91 -0.17 1.70
C -1.26 -1.22 0.84
H -1.76 -0.84 2.85
C 1.60 -0.93 0.27
C 0.89 1.59 -2.03
H -2.88 -1.92 2.01
C 0.89 1.19 -0.76
O 1.31 2.79 -2.49

## CC(=O)O[C@H](C=O)/C=C\O, C6H8O4

Rotational constants (GHz): 1.571, 1.115, 0.715

18
CC(=O)O[C@H](C=O)/C=C\O C6H8O4
H -0.11 -1.00 1.13
H 1.82 1.07 -2.34
O -2.54 -2.22 -0.08
H -0.72 -2.70 -0.79
C 2.32 0.41 -1.62
H -2.21 2.03 1.67
C -1.38 -1.99 -0.26
C -1.44 1.30 1.46
O 0.29 -0.46 -0.83
C -1.61 0.39 0.50
O -0.39 1.44 2.29
H 0.38 0.99 1.90
C -0.68 -0.73 0.23
H 2.52 -0.53 -2.12
H -2.53 0.42 -0.07
H 3.24 0.87 -1.28
C 1.41 0.18 -0.46
O 1.64 0.52 0.68

## CC(=O)O[C@H](C=O)/C=C/Oc1ccccc1, C12H12O4

Rotational constants (GHz): 1.371, 0.187, 0.172

28
CC(=O)O[C@H](C=O)/C=C/Oc1ccccc1 C12H12O4
C 3.61 1.58 1.00
H -0.33 0.28 -1.08
C -3.36 -3.27 -2.00
O 2.36 1.23 1.37
H -1.32 -3.88 -2.24
H -3.76 -4.09 -2.57
C -1.47 -2.09 -1.07
H -5.29 -2.41 -1.58
H -4.35 -0.52 -0.27
H 5.61 1.24 1.64
C -2.33 -1.15 -0.53
H 0.50 3.67 -0.10
O 1.74 3.87 1.48
C 4.61 1.19 2.05
C -1.99 -3.15 -1.81
C -4.22 -2.33 -1.44
H -0.40 -2.02 -0.90
O -1.90 -0.09 0.23
C 1.34 1.71 0.50
C -3.71 -1.26 -0.71
H 4.51 1.88 2.88
O 3.86 2.14 -0.04
C -0.66 0.40 -0.05
H 1.60 1.50 -0.54
C 1.19 3.22 0.63
C 0.06 1.05 0.86
H 4.39 0.19 2.42
H -0.30 1.14 1.88